Distorted molecules: computed positions (Å) and forces (kcal/mol/Å, ±0.2); atoms in the order of the SMILES, hydrogens last

O=C(CCF)c1ccc(Cl)cc1

Energy above the relaxed shape: 86.6 kcal/mol

atom x y z Fx Fy Fz
O1 -1.636 -1.235 -0.843 -69.4 -103.6 -13.0
C2 -1.082 -0.288 -0.447 53.3 72.8 -56.8
C3 -1.494 1.029 -1.034 8.2 15.3 7.9
C4 -2.793 0.966 -1.784 336.2 69.1 -241.4
F5 -2.991 2.242 -2.229 -15.1 10.3 -14.8
C6 0.228 -0.409 0.129 25.5 -11.0 99.7
C7 0.642 -1.606 0.774 -106.7 -24.4 -94.4
C8 1.739 -1.804 1.418 138.4 -5.5 96.8
C9 2.560 -0.644 1.803 -20.7 -66.3 -45.8
Cl10 4.067 -0.926 2.594 -10.1 8.8 -1.1
C11 2.169 0.510 1.192 77.8 72.4 90.0
C12 0.958 0.637 0.607 -17.2 80.6 -82.2
H13 -1.567 1.708 -0.230 -10.4 25.9 24.8
H14 -0.724 1.533 -1.668 -8.1 -21.5 6.2
H15 -3.463 0.678 -1.352 -309.7 -124.1 205.2
H16 -2.610 0.166 -2.674 -14.2 50.0 36.4
H17 0.013 -2.442 0.509 -0.1 -9.1 3.6
H18 2.165 -2.795 1.763 -25.5 25.9 -10.3
H19 2.766 1.462 1.550 -28.8 -41.6 -28.6
H20 0.775 1.665 0.179 -3.5 -23.9 17.9

N=C(Cc1ccc(C(F)(F)F)cc1)OCS

Energy above the relaxed shape: 12.0 kcal/mol

atom x y z Fx Fy Fz
N1 -1.421 1.232 1.212 -124.9 78.7 -116.3
C2 -0.633 0.723 1.904 171.3 -110.0 151.3
C3 0.556 -0.264 1.596 -19.5 13.1 -9.1
C4 0.616 -0.577 0.130 2.9 -2.8 2.0
C5 -0.067 -1.676 -0.389 -0.1 0.7 -1.1
C6 -0.039 -1.951 -1.750 -0.4 -0.6 -0.1
C7 0.676 -1.121 -2.604 0.2 0.4 0.3
C8 0.756 -1.444 -4.066 -0.3 0.3 0.2
F9 0.882 -0.343 -4.814 0.1 0.0 0.0
F10 -0.331 -2.095 -4.493 -0.2 -0.1 -0.2
F11 1.810 -2.224 -4.342 0.4 -0.2 -0.2
C12 1.361 -0.019 -2.103 0.1 0.2 -1.0
C13 1.326 0.248 -0.741 -0.5 0.4 -0.9
O14 -0.550 0.893 3.296 -16.7 8.9 -28.6
C15 -1.528 1.802 3.790 3.0 -3.9 3.7
S16 -1.136 3.534 3.502 -0.1 2.0 -0.5
H17 -1.280 0.943 0.250 -5.8 4.1 -3.3
H18 1.487 0.192 1.934 -3.6 3.4 0.4
H19 0.426 -1.175 2.182 -4.0 3.3 0.3
H20 -0.626 -2.320 0.276 0.1 -0.2 0.2
H21 -0.571 -2.804 -2.145 0.1 0.2 0.0
H22 1.912 0.625 -2.773 -0.2 -0.2 0.3
H23 1.855 1.108 -0.350 0.2 -0.1 0.1
H24 -1.537 1.656 4.864 -1.3 0.9 0.8
H25 -2.496 1.570 3.357 -0.7 0.7 1.0
H26 -1.520 3.528 2.220 0.1 0.8 0.7

C#CC(=C)/C=C/SC

Energy above the relaxed shape: 45.2 kcal/mol

atom x y z Fx Fy Fz
C1 -1.230 2.584 0.163 0.8 17.8 -1.1
C2 -1.485 1.413 0.304 38.4 82.4 -15.1
C3 -1.502 0.096 0.387 -256.9 -100.4 72.7
C4 -2.979 -0.414 0.800 103.4 38.6 -29.1
C5 -0.652 -0.924 0.229 81.7 -35.0 -19.0
C6 0.589 -0.546 -0.115 35.6 -15.6 -8.3
S7 1.894 -1.669 -0.380 -1.0 3.4 0.0
C8 3.208 -0.514 -0.808 1.1 -0.8 -0.6
H9 -1.025 3.619 0.046 -3.5 0.3 0.9
H10 -3.181 -1.469 0.915 5.2 -1.1 -1.3
H11 -3.784 0.285 0.968 3.4 3.9 -1.1
H12 -0.886 -1.975 0.353 -8.4 6.5 1.8
H13 0.824 0.504 -0.241 0.3 -0.3 0.0
H14 2.951 0.046 -1.704 -0.1 -0.3 0.2
H15 3.410 0.163 0.017 -0.1 0.0 0.2
H16 4.094 -1.113 -1.004 0.1 0.6 -0.1